Relaxed molecules, calculated positions (Å). Atoms in the order of the SMILES, hydrogens last

CC(C)(C)[C@H](N)C(=O)NCOC(F)(F)F:

atom x y z
C1 0.60 1.89 2.27
C2 0.82 0.87 1.16
C3 0.10 -0.43 1.51
C4 2.32 0.61 1.05
C5 0.30 1.46 -0.18
N6 -1.09 1.90 -0.06
C7 0.41 0.44 -1.30
O8 1.46 0.20 -1.87
N9 -0.76 -0.19 -1.61
C10 -0.77 -1.32 -2.47
O11 -0.52 -2.56 -1.77
C12 -1.61 -3.15 -1.28
F13 -1.25 -4.20 -0.57
F14 -2.34 -2.34 -0.50
F15 -2.44 -3.58 -2.24
H16 1.00 2.87 2.00
H17 1.11 1.56 3.18
H18 -0.45 2.00 2.53
H19 -0.98 -0.29 1.53
H20 0.42 -0.76 2.50
H21 0.34 -1.22 0.80
H22 2.69 0.21 1.99
H23 2.87 1.53 0.84
H24 2.55 -0.10 0.26
H25 0.98 2.27 -0.46
H26 -1.35 2.44 -0.87
H27 -1.20 2.51 0.74
H28 -1.55 0.01 -1.02
H29 -1.72 -1.39 -3.00
H30 0.06 -1.23 -3.17

Bonds of each atom but hydrogen, with their lengths:
C1: C2 1.52, H16 1.09, H17 1.09, H18 1.09
C2: C1 1.52, C3 1.53, C4 1.53, C5 1.55
C3: C2 1.53, H19 1.09, H20 1.09, H21 1.09
C4: C2 1.53, H22 1.09, H23 1.09, H24 1.09
C5: C2 1.55, N6 1.46, C7 1.52, H25 1.09
N6: C5 1.46, H26 1.01, H27 1.01
C7: C5 1.52, O8 1.22, N9 1.36
O8: C7 1.22
N9: C7 1.36, C10 1.42, H28 1.01
C10: N9 1.42, O11 1.45, H29 1.09, H30 1.09
O11: C10 1.45, C12 1.33
C12: O11 1.33, F13 1.32, F14 1.34, F15 1.34
F13: C12 1.32
F14: C12 1.34
F15: C12 1.34

Double bond: C7=O8

C5 [C@H]: H25, N6, C7 anticlockwise seen from C2

FC(F)/C=C/[C@H]1C[C@@H]1S:

atom x y z
F1 2.80 1.08 -2.34
C2 2.56 0.36 -1.21
F3 3.13 -0.86 -1.41
C4 1.10 0.22 -0.98
C5 0.53 0.65 0.15
C6 -0.89 0.52 0.50
C7 -1.85 -0.27 -0.34
C8 -1.40 -0.83 0.98
S9 -2.62 -0.94 2.26
H10 3.09 0.85 -0.38
H11 0.55 -0.24 -1.78
H12 1.16 1.12 0.90
H13 -1.32 1.36 1.04
H14 -2.86 0.10 -0.40
H15 -1.49 -0.75 -1.23
H16 -0.69 -1.64 0.93
H17 -1.80 -0.73 3.30

Bonds of each atom but hydrogen, with their lengths:
F1: C2 1.36
C2: F1 1.36, F3 1.36, C4 1.48, H10 1.10
F3: C2 1.36
C4: C2 1.48, C5 1.34, H11 1.07
C5: C4 1.34, C6 1.47, H12 1.09
C6: C5 1.47, C7 1.50, C8 1.52, H13 1.09
C7: C6 1.50, C8 1.50, H14 1.08, H15 1.07
C8: C6 1.52, C7 1.50, S9 1.77, H16 1.08
S9: C8 1.77, H17 1.34

Double bond: C4=C5

C4=C5 E: C2 and C6 on opposite sides